**Enthalpies of homolysis, computed (gas phase, 298.15 K, from a machine-learned potential, ±2 kJ/mol)**

CC(=O)OC(O)(C#N)CC1CCC1:

| bond | radicals formed | enthalpy of homolysis (kJ/mol) |
| --- | --- | --- |
| C-C | [CH3] + N#CC(O)(CC1CCC1)O[C]=O | 404 |
| C-O | C[C]=O + N#CC([O])(O)CC1CCC1 | 425 |
| C-O | CC([O])=O + N#C[C](O)CC1CCC1 | 335 |
| C-O | CC(=O)O[C](C#N)CC1CCC1 + [OH] | 392 |
| C-C | CC(=O)O[C](O)CC1CCC1 + [C]#N | 466 |
| C-C | CC(=O)O[C](O)C#N + [CH2]C1CCC1 | 355 |
| C-C | [CH2]C(O)(C#N)OC(C)=O + [CH]1CCC1 | 395 |
| C-H | [CH2]C(=O)OC(O)(C#N)CC1CCC1 + [H] | 413 |
| O-H | CC(=O)OC([O])(C#N)CC1CCC1 + [H] | 467 |
| C-H | CC(=O)OC(O)(C#N)[CH]C1CCC1 + [H] | 424 |
| C-H | CC(=O)OC(O)(C#N)C[C]1CCC1 + [H] | 413 |
| C-H | CC(=O)OC(O)(C#N)CC1[CH]CC1 + [H] | 422 |
| C-H | CC(=O)OC(O)(C#N)CC1C[CH]C1 + [H] | 420 |

CC(=O)OC(O)(C#N)Cc1ccncc1:

| bond | radicals formed | enthalpy of homolysis (kJ/mol) |
| --- | --- | --- |
| C-C | [CH3] + N#CC(O)(Cc1ccncc1)O[C]=O | 407 |
| C-O | C[C]=O + N#CC([O])(O)Cc1ccncc1 | 430 |
| C-O | CC([O])=O + N#C[C](O)Cc1ccncc1 | 337 |
| C-O | CC(=O)O[C](C#N)Cc1ccncc1 + [OH] | 390 |
| C-C | CC(=O)O[C](O)Cc1ccncc1 + [C]#N | 463 |
| C-C | CC(=O)O[C](O)C#N + [CH2]c1ccncc1 | 307 |
| C-C | [CH2]C(O)(C#N)OC(C)=O + [c]1ccncc1 | 441 |
| C-H | [CH2]C(=O)OC(O)(C#N)Cc1ccncc1 + [H] | 413 |
| O-H | CC(=O)OC([O])(C#N)Cc1ccncc1 + [H] | 471 |
| C-H | CC(=O)OC(O)(C#N)[CH]c1ccncc1 + [H] | 390 |
| C-H | CC(=O)OC(O)(C#N)Cc1[c]cncc1 + [H] | 475 |
| C-H | CC(=O)OC(O)(C#N)Cc1c[c]ncc1 + [H] | 449 |

CC(=O)OCC(O)(C#N)C(=O)O:

| bond | radicals formed | enthalpy of homolysis (kJ/mol) |
| --- | --- | --- |
| C-C | [CH3] + N#CC(O)(CO[C]=O)C(=O)O | 407 |
| C-O | C[C]=O + N#CC(O)(C[O])C(=O)O | 421 |
| C-O | CC([O])=O + [CH2]C(O)(C#N)C(=O)O | 378 |
| C-C | [CH2]OC(C)=O + N#C[C](O)C(=O)O | 302 |
| C-O | CC(=O)OC[C](C#N)C(=O)O + [OH] | 355 |
| C-C | CC(=O)OC[C](O)C(=O)O + [C]#N | 406 |
| C-C | CC(=O)OC[C](O)C#N + O=[C]O | 305 |
| C-O | CC(=O)OCC(O)([C]=O)C#N + [OH] | 465 |
| C-H | [CH2]C(=O)OCC(O)(C#N)C(=O)O + [H] | 414 |
| C-H | CC(=O)O[CH]C(O)(C#N)C(=O)O + [H] | 419 |
| O-H | CC(=O)OCC([O])(C#N)C(=O)O + [H] | 472 |
| O-H | CC(=O)OCC(O)(C#N)C([O])=O + [H] | 474 |